Computed positions (bohr) and forces (hartree/bohr, ±0.00018), distorted molecules. Atoms in the order of the SMILES, hydrogens last

COCC[C@@H](CC#N)C(=O)O

Energy above the relaxed shape: 0.0129 hartree

| atom | x (bohr) | y (bohr) | z (bohr) | Fx (hartree/bohr) | Fy (hartree/bohr) | Fz (hartree/bohr) |
| --- | --- | --- | --- | --- | --- | --- |
| C1 | -4.097 | -2.510 | -3.363 | -0.0403 | -0.0205 | -0.0047 |
| O2 | -1.897 | -1.440 | -2.578 | 0.0307 | 0.0210 | 0.0006 |
| C3 | -0.865 | -2.537 | -0.389 | 0.0286 | -0.0255 | -0.0183 |
| C4 | 1.611 | -1.171 | 0.323 | -0.0674 | 0.0047 | 0.0493 |
| C5 | 1.053 | 1.641 | 0.926 | 0.0174 | 0.0103 | -0.0064 |
| C6 | 2.457 | 2.542 | 3.298 | -0.0071 | 0.0031 | -0.0032 |
| C7 | 1.596 | 1.132 | 5.491 | -0.0091 | -0.0104 | 0.0186 |
| N8 | 0.833 | -0.054 | 7.179 | 0.0062 | 0.0086 | -0.0130 |
| C9 | 1.806 | 3.446 | -1.238 | -0.0229 | -0.0391 | -0.0272 |
| O10 | 3.285 | 5.098 | -1.053 | 0.0201 | 0.0278 | 0.0087 |
| O11 | 0.738 | 2.904 | -3.545 | -0.0034 | -0.0130 | 0.0261 |
| H12 | -5.572 | -2.378 | -1.909 | 0.0013 | 0.0010 | 0.0006 |
| H13 | -3.933 | -4.527 | -3.826 | 0.0057 | 0.0024 | 0.0006 |
| H14 | -4.811 | -1.551 | -5.023 | 0.0036 | 0.0039 | -0.0025 |
| H15 | -2.239 | -2.467 | 1.083 | -0.0094 | 0.0022 | 0.0169 |
| H16 | -0.456 | -4.588 | -0.819 | -0.0033 | 0.0175 | 0.0064 |
| H17 | 2.913 | -1.361 | -1.076 | 0.0406 | -0.0073 | -0.0387 |
| H18 | 2.202 | -2.087 | 2.099 | 0.0044 | 0.0024 | -0.0094 |
| H19 | -0.942 | 1.932 | 1.209 | -0.0103 | -0.0023 | 0.0024 |
| H20 | 4.463 | 2.238 | 3.082 | 0.0067 | 0.0016 | -0.0016 |
| H21 | 2.129 | 4.561 | 3.581 | 0.0022 | -0.0033 | 0.0007 |
| H22 | -0.299 | 1.348 | -3.335 | 0.0058 | 0.0150 | -0.0060 |

CC(=O)CC[C@@H](O)OC(C)=O

Energy above the relaxed shape: 0.0804 hartree

| atom | x (bohr) | y (bohr) | z (bohr) | Fx (hartree/bohr) | Fy (hartree/bohr) | Fz (hartree/bohr) |
| --- | --- | --- | --- | --- | --- | --- |
| C1 | 0.886 | -0.934 | 7.239 | 0.0007 | 0.0000 | -0.0001 |
| C2 | 0.942 | 0.280 | 4.663 | -0.0034 | -0.0001 | -0.0007 |
| O3 | 2.902 | 0.940 | 3.679 | 0.0021 | 0.0001 | 0.0003 |
| C4 | -1.590 | 0.636 | 3.382 | -0.0026 | 0.0050 | 0.0048 |
| C5 | -1.406 | 1.617 | 0.692 | -0.0024 | -0.0101 | 0.0553 |
| C6 | -0.302 | -0.317 | -1.085 | -0.0165 | 0.0230 | 0.0666 |
| O7 | -1.822 | -2.454 | -1.087 | -0.0015 | -0.0112 | -0.0069 |
| O8 | -0.598 | 1.285 | -3.006 | 0.0570 | -0.0560 | -0.1555 |
| C9 | 0.812 | -0.529 | -5.367 | -0.0068 | 0.0040 | 0.0136 |
| C10 | 0.927 | 0.867 | -7.825 | -0.0042 | 0.0048 | 0.0076 |
| O11 | 1.595 | -2.649 | -5.024 | -0.0200 | 0.0473 | 0.0084 |
| H12 | -0.365 | 0.118 | 8.492 | -0.0001 | 0.0000 | 0.0000 |
| H13 | 2.779 | -0.998 | 8.024 | 0.0002 | -0.0001 | 0.0004 |
| H14 | 0.128 | -2.843 | 7.084 | 0.0000 | 0.0000 | 0.0000 |
| H15 | -2.615 | -1.154 | 3.438 | 0.0001 | -0.0002 | -0.0001 |
| H16 | -2.677 | 1.948 | 4.551 | -0.0002 | -0.0005 | 0.0023 |
| H17 | -3.282 | 2.104 | -0.005 | 0.0011 | -0.0023 | 0.0009 |
| H18 | -0.227 | 3.302 | 0.626 | -0.0004 | -0.0021 | 0.0015 |
| H19 | 1.649 | -0.783 | -0.624 | 0.0014 | -0.0012 | -0.0043 |
| H20 | -0.940 | -3.699 | -2.081 | -0.0039 | 0.0004 | 0.0031 |
| H21 | 2.227 | 2.450 | -7.641 | -0.0005 | 0.0002 | 0.0014 |
| H22 | 1.575 | -0.398 | -9.300 | 0.0003 | -0.0016 | 0.0006 |
| H23 | -0.925 | 1.627 | -8.284 | -0.0004 | 0.0004 | 0.0012 |

O=C(O)[C@@H]([SiH3])NCF

Energy above the relaxed shape: 0.0736 hartree

| atom | x (bohr) | y (bohr) | z (bohr) | Fx (hartree/bohr) | Fy (hartree/bohr) | Fz (hartree/bohr) |
| --- | --- | --- | --- | --- | --- | --- |
| O1 | -0.630 | -0.163 | -4.094 | -0.0269 | 0.0692 | 0.1146 |
| C2 | -1.203 | 1.314 | -1.870 | 0.0628 | -0.1520 | -0.2237 |
| O3 | -2.441 | 3.232 | -2.305 | -0.0516 | 0.0914 | 0.0292 |
| C4 | -0.434 | 0.301 | 0.409 | 0.0107 | 0.0052 | 0.0695 |
| Si5 | -3.115 | -1.528 | 1.946 | -0.0017 | -0.0043 | 0.0030 |
| N6 | 1.795 | -1.321 | 0.510 | -0.0049 | 0.0006 | -0.0067 |
| C7 | 4.117 | -0.015 | 0.654 | 0.0007 | 0.0034 | -0.0016 |
| F8 | 4.470 | 1.698 | -1.339 | 0.0000 | -0.0009 | 0.0023 |
| H9 | -2.888 | 3.515 | -4.051 | 0.0089 | -0.0145 | -0.0016 |
| H10 | -0.109 | 2.000 | 1.532 | 0.0029 | -0.0027 | 0.0170 |
| H11 | -3.197 | -4.048 | 0.762 | 0.0007 | 0.0015 | -0.0002 |
| H12 | -5.547 | -0.220 | 1.574 | 0.0005 | 0.0010 | -0.0004 |
| H13 | -2.541 | -1.747 | 4.658 | 0.0000 | 0.0005 | 0.0000 |
| H14 | 1.766 | -2.528 | -0.975 | -0.0017 | 0.0021 | -0.0020 |
| H15 | 4.189 | 1.106 | 2.376 | 0.0002 | 0.0002 | 0.0003 |
| H16 | 5.674 | -1.351 | 0.578 | -0.0006 | -0.0005 | 0.0003 |

CO[C@@H]1CCO1

Energy above the relaxed shape: 0.1285 hartree

| atom | x (bohr) | y (bohr) | z (bohr) | Fx (hartree/bohr) | Fy (hartree/bohr) | Fz (hartree/bohr) |
| --- | --- | --- | --- | --- | --- | --- |
| C1 | -2.451 | 1.865 | -3.119 | -0.0446 | -0.0881 | 0.0832 |
| O2 | -0.429 | 2.008 | -1.144 | -0.0272 | -0.0010 | -0.0355 |
| C3 | -0.549 | 0.347 | 0.852 | -0.2128 | -0.0328 | -0.1686 |
| C4 | 1.550 | 0.264 | 1.983 | 0.2707 | 0.0302 | 0.2318 |
| C5 | 2.371 | -2.285 | 1.240 | -0.0951 | -0.0541 | 0.0475 |
| O6 | -0.145 | -2.611 | -0.102 | 0.0075 | 0.0438 | 0.0179 |
| H7 | -2.018 | 3.235 | -4.377 | 0.0092 | 0.0389 | -0.0399 |
| H8 | -2.789 | -0.165 | -3.911 | 0.0272 | 0.0353 | 0.0071 |
| H9 | -4.442 | 2.010 | -2.177 | 0.0351 | 0.0156 | -0.0120 |
| H10 | -2.413 | 0.305 | 1.695 | -0.0015 | 0.0030 | 0.0065 |
| H11 | 1.420 | 0.123 | 4.257 | -0.0052 | 0.0120 | -0.0468 |
| H12 | 3.156 | 1.873 | 1.786 | -0.0459 | -0.0335 | -0.0049 |
| H13 | 2.563 | -3.977 | 2.599 | -0.0015 | 0.0357 | -0.0111 |
| H14 | 3.764 | -2.328 | 0.057 | 0.0841 | -0.0050 | -0.0750 |

C/C=C/C=C\C=C\c1ccco1

Energy above the relaxed shape: 0.0349 hartree

| atom | x (bohr) | y (bohr) | z (bohr) | Fx (hartree/bohr) | Fy (hartree/bohr) | Fz (hartree/bohr) |
| --- | --- | --- | --- | --- | --- | --- |
| C1 | -5.515 | -4.280 | 5.600 | 0.0000 | -0.0006 | 0.0006 |
| C2 | -2.996 | -4.923 | 4.507 | 0.0002 | 0.0009 | -0.0009 |
| C3 | -1.696 | -3.431 | 2.920 | -0.0002 | -0.0008 | 0.0006 |
| C4 | 0.741 | -4.128 | 1.887 | 0.0006 | -0.0006 | -0.0001 |
| C5 | 2.157 | -2.737 | 0.278 | -0.0011 | -0.0013 | 0.0016 |
| C6 | 1.509 | -0.280 | -0.713 | 0.0048 | -0.0032 | -0.0010 |
| C7 | 3.026 | 0.989 | -2.319 | -0.0325 | 0.0307 | 0.0017 |
| C8 | 2.215 | 3.573 | -3.290 | 0.2157 | -0.1224 | -0.0576 |
| C9 | 3.807 | 4.942 | -4.988 | -0.0429 | 0.0005 | 0.0249 |
| C10 | 2.320 | 7.164 | -5.362 | 0.0057 | -0.0043 | -0.0010 |
| C11 | 0.208 | 6.843 | -3.948 | -0.0175 | 0.0291 | -0.0060 |
| O12 | 0.267 | 4.588 | -2.720 | -0.1274 | 0.0686 | 0.0361 |
| H13 | -6.166 | -2.446 | 4.938 | 0.0000 | 0.0005 | -0.0001 |
| H14 | -6.925 | -5.691 | 5.080 | 0.0000 | 0.0000 | 0.0001 |
| H15 | -5.441 | -4.238 | 7.661 | 0.0000 | 0.0000 | -0.0005 |
| H16 | -2.178 | -6.727 | 5.038 | 0.0001 | -0.0003 | 0.0002 |
| H17 | -2.507 | -1.629 | 2.384 | -0.0002 | 0.0003 | -0.0001 |
| H18 | 1.472 | -5.950 | 2.475 | -0.0001 | 0.0002 | 0.0000 |
| H19 | 3.949 | -3.513 | -0.340 | -0.0002 | 0.0001 | 0.0000 |
| H20 | -0.257 | 0.584 | -0.151 | -0.0005 | -0.0001 | 0.0003 |
| H21 | 4.805 | 0.161 | -2.909 | -0.0011 | 0.0074 | -0.0034 |
| H22 | 5.618 | 4.507 | -5.800 | -0.0017 | -0.0053 | 0.0039 |
| H23 | 2.757 | 8.774 | -6.521 | -0.0017 | 0.0013 | 0.0003 |
| H24 | -1.438 | 7.985 | -3.626 | 0.0001 | -0.0007 | 0.0003 |

C=CC[C@@H](N[C@@H]1CO1)C(=O)O

Energy above the relaxed shape: 0.0083 hartree

| atom | x (bohr) | y (bohr) | z (bohr) | Fx (hartree/bohr) | Fy (hartree/bohr) | Fz (hartree/bohr) |
| --- | --- | --- | --- | --- | --- | --- |
| C1 | -3.544 | -2.862 | -1.700 | 0.0040 | -0.0212 | -0.0069 |
| C2 | -1.372 | -2.332 | -2.852 | 0.0126 | 0.0050 | 0.0079 |
| C3 | -0.208 | 0.291 | -3.007 | -0.0039 | -0.0238 | 0.0030 |
| C4 | 1.881 | 0.667 | -1.035 | 0.0184 | 0.0107 | -0.0057 |
| N5 | 1.125 | 0.353 | 1.584 | -0.0110 | 0.0007 | 0.0032 |
| C6 | -0.095 | 2.499 | 2.638 | 0.0008 | 0.0104 | 0.0083 |
| C7 | -2.064 | 2.251 | 4.575 | 0.0066 | 0.0095 | -0.0223 |
| O8 | -2.665 | 3.072 | 1.988 | 0.0052 | -0.0072 | 0.0100 |
| C9 | 4.187 | -1.069 | -1.538 | -0.0279 | 0.0245 | -0.0335 |
| O10 | 4.846 | -1.468 | -3.672 | 0.0052 | -0.0055 | -0.0054 |
| O11 | 5.362 | -1.911 | 0.421 | 0.0028 | -0.0050 | 0.0596 |
| H12 | -4.212 | -4.821 | -1.535 | 0.0032 | 0.0114 | -0.0010 |
| H13 | -4.691 | -1.400 | -0.988 | -0.0142 | 0.0148 | 0.0088 |
| H14 | -0.233 | -3.907 | -3.465 | 0.0042 | -0.0007 | -0.0059 |
| H15 | 0.552 | 0.594 | -4.873 | 0.0053 | 0.0013 | -0.0045 |
| H16 | -1.675 | 1.634 | -2.678 | -0.0095 | 0.0127 | 0.0036 |
| H17 | 2.636 | 2.637 | -1.259 | -0.0054 | -0.0154 | 0.0028 |
| H18 | -0.065 | -1.153 | 1.661 | -0.0010 | -0.0009 | 0.0025 |
| H19 | 1.129 | 4.175 | 2.653 | -0.0052 | -0.0077 | 0.0000 |
| H20 | -2.730 | 0.383 | 4.999 | -0.0030 | -0.0043 | 0.0038 |
| H21 | -2.291 | 3.715 | 5.978 | -0.0005 | -0.0016 | 0.0017 |
| H22 | 4.398 | -1.320 | 1.979 | 0.0135 | -0.0077 | -0.0300 |